Interaction energies of CS[C@@H]1N[C@@H]1C and fluorobenzene (Fc1ccccc1), S···C (computed, gas phase, molecules kept rigid in the shapes that they have in contact, zero with the same shapes far apart, from a machine-learned potential, ±0.4 kJ/mol)

| distance (Å) | interaction energy (kJ/mol) |
| --- | --- |
| 3.38 | -10.3 |
| 3.58 | -17.2 |
| 3.78 | -18.8 |
| 3.98 | -17.9 |
| 4.18 | -15.9 |
| 4.48 | -12.6 |
| 4.78 | -9.6 |
| 5.28 | -6.0 |
| 5.78 | -3.8 |
| 6.78 | -1.7 |
| 7.78 | -0.9 |
| 9.78 | -0.3 |